**Geometry (computed, gas phase, Å, at the energy minimum)**

**C[C@]1(/C=N/O)CN(/C=N/O)C[C@H]1NO, C7H14N4O3**

28
C7H14N4O3
H 0.7535 -1.8757 -2.3473
O 2.4116 -3.1935 -1.3468
N -1.1821 2.3020 2.6133
H 2.9645 -3.6317 -0.6964
C -0.9458 1.0616 2.3903
H -0.5697 -1.4896 1.3633
H -1.5950 1.8971 -0.3013
H -2.3318 -0.4745 -0.6486
H -1.5796 3.4189 4.0600
C -1.5964 -1.1494 -1.0837
N -0.7676 0.5942 1.1256
H -0.9134 0.3322 3.1940
C -0.1798 -0.7529 -0.6587
O -1.3978 2.4796 4.0070
C 0.7850 -1.7138 -1.2722
O 2.1250 0.5545 -2.2071
H -1.8208 -2.1615 -0.7490
H -0.0271 2.3944 0.3223
C -0.0746 -0.6585 0.8619
H -1.6960 -1.1183 -2.1690
C 0.0824 0.7161 -1.0731
H 0.9731 -0.6287 1.1665
H 2.7861 -0.0618 -1.8813
N 1.6152 -2.3511 -0.5489
N 1.5067 1.0267 -1.0003
H -0.3124 0.9239 -2.0717
C -0.6210 1.5262 0.0196
H 1.6078 2.0333 -1.0685

Rotational constants (GHz): 1.221, 0.363, 0.337

**C[C@]1(/C=N/O)CN(/C=N/O)C[C@@H]1NO, C7H14N4O3**

28
C7H14N4O3
C 1.4329 -0.4000 0.5630
O 1.5679 3.4135 3.1980
H -0.4314 -1.4307 0.8512
C 0.0978 0.3892 -2.0598
H 1.1310 0.6970 -1.9070
C 0.1923 -1.0986 0.0140
C -2.0061 -0.2656 -0.9510
C 1.4563 1.7478 1.7703
H -2.6690 0.5405 -1.2625
H -4.0359 -2.4248 -0.9452
C -0.3760 1.1767 0.2758
N 0.8010 2.7650 2.1928
H 1.9231 -3.4351 -0.4860
H 2.2472 -0.4580 -0.1639
C -0.5566 0.0261 -0.7220
N 0.9821 0.9780 0.7521
O 1.1186 -3.2171 -0.0117
H -1.0954 1.1125 1.1005
H 0.0872 -0.4554 -2.7440
H 0.9830 4.1241 3.4647
H -0.4845 2.1588 -0.1857
N 0.5214 -2.2113 -0.8574
H 1.7671 -0.8480 1.4969
H -0.3635 -2.6314 -1.1275
H -0.4381 1.2210 -2.5181
H 2.4226 1.4780 2.1852
O -3.8225 -1.5028 -1.1043
N -2.4527 -1.4492 -0.8184

Rotational constants (GHz): 0.975, 0.385, 0.317

**C[C@]1(/C=N/O)CN(/C=N\O)C[C@H]1NO, C7H14N4O3**

28
C7H14N4O3
H 1.7309 0.3931 -2.7904
H -0.8714 3.0258 3.8490
H -1.5656 1.6920 0.8098
N 0.9494 1.2435 -1.2848
O 1.6422 -2.8176 -2.6678
H 0.9874 2.2554 -1.2320
H -0.3008 -1.5117 -2.6022
H 1.4830 -0.7194 0.5743
H -1.8520 -2.2173 -0.0708
O 0.9842 0.9905 -2.6980
O -0.7911 2.4106 3.1183
N -0.0823 0.3627 1.5278
N 1.2895 -2.1525 -1.4785
C -0.5312 1.4197 0.6141
C 0.4125 -0.7904 0.7765
C -1.8238 -1.1570 -0.3192
C -0.3549 0.8225 -0.7830
H -1.1534 1.1244 -1.4667
N 0.2569 1.5680 3.5778
H 0.0737 2.3199 0.7333
C -0.3763 -0.7005 -0.5244
H 0.2103 -1.7167 1.3127
H -2.2911 -0.6039 0.4941
H -2.4090 -1.0019 -1.2260
C 0.4922 0.6263 2.7387
H 2.4369 -3.2906 -2.4119
H 1.2392 -0.0826 3.0739
C 0.2147 -1.4924 -1.6446

Rotational constants (GHz): 1.265, 0.396, 0.364

**CN[C@H]1[C@]2(C(=O)O)N[C@](C#N)(NC)SC[C@@]12Cl, C9H13ClN4O2S**

30
C9H13ClN4O2S
C 1.0899 -3.9314 -0.6395
C 0.8684 -1.5805 0.0346
C -1.2842 0.3082 -0.5897
N -1.3238 2.8790 -0.3314
C -0.8092 1.6939 -0.8809
H 0.1583 -4.2429 -0.1596
H 0.5619 3.7720 0.1324
N 1.1488 -0.2276 -0.4650
H 0.3971 -2.3466 -1.7309
C -0.3726 3.9811 -0.4007
H 1.2979 -0.2817 -1.4622
C 1.7669 -1.9093 1.1626
C 0.1150 0.6814 -0.0864
N 1.0839 -2.5195 -1.0092
Cl -1.2903 -0.6095 -2.1228
H -1.6167 2.7270 0.6243
O 1.4126 0.8860 1.8613
H 1.9196 -4.1312 0.0334
N 2.4589 -2.2126 2.0375
H 1.2356 -4.5131 -1.5454
H 1.3611 1.1437 2.7911
C -2.0564 -0.4662 0.4282
H -0.1339 4.1852 -1.4437
C 0.1913 1.0722 1.3554
H -0.8281 4.8707 0.0251
S -0.8752 -1.7967 0.9790
O -0.7100 1.5634 2.0023
H -2.9468 -0.9309 0.0160
H -0.5256 1.8076 -1.9193
H -2.2945 0.1285 1.3034

Rotational constants (GHz): 0.623, 0.366, 0.292

**CC(=O)Nc1cc(N)cc(CN)c1, C9H13N3O**

26
C9H13N3O
H -1.2347 2.6108 -2.3267
C 2.1951 -1.0644 1.9387
H 3.4746 0.4469 2.8375
H -1.8523 -2.8090 -2.4174
H -2.4594 3.8880 -0.7987
N -0.9291 -2.7182 -2.0286
C 3.0564 -0.5329 3.0615
C -0.1519 0.9196 -0.1230
H 3.8574 -1.2410 3.2446
C 0.2703 -1.4540 -0.3620
H -2.7696 1.8007 -2.0579
O 2.1347 -2.2503 1.6771
N -2.0276 3.0378 -0.4638
H 1.6112 0.8449 1.6132
C -1.1110 0.8571 -1.1245
N 1.4850 -0.0956 1.2830
C -0.6968 -1.5112 -1.3677
H -2.1392 -0.4122 -2.5200
H 0.0459 1.8656 0.3635
C -1.8364 2.1025 -1.5702
H -0.6672 -3.5337 -1.5006
C 0.5321 -0.2372 0.2575
C -1.3869 -0.3589 -1.7421
H 0.8039 -2.3395 -0.0582
H -2.6565 2.6364 0.2200
H 2.4521 -0.4520 3.9647

Rotational constants (GHz): 1.114, 0.496, 0.348